## Geometry, computed (gas phase, Å, at the energy minimum)

### CP(C)C(=N)CS, C4H10NPS

Rotational constants (GHz): 2.223, 1.315, 1.109

17
C4H10NPS
H 1.245 -1.429 1.757
H -2.079 1.699 0.553
H 1.902 2.197 -0.046
C 1.536 -0.659 1.044
H 1.124 1.097 -1.210
C 0.965 1.720 -0.331
H -2.302 -1.674 -0.243
H 2.506 -0.274 1.357
H -0.721 -2.066 0.463
N -2.226 0.760 0.178
C -1.259 -1.373 -0.181
P 0.347 0.739 1.098
H -1.270 -0.653 -2.425
H 1.634 -1.092 0.050
C -1.177 0.042 0.317
S -0.473 -1.536 -1.813
H 0.246 2.503 -0.567

### COc1ccc(BCCl)cc1, C8H10BClO

Rotational constants (GHz): 3.069, 0.370, 0.353

21
C8H10BClO
C -1.065 1.124 -0.142
H 1.909 3.137 1.594
O 0.272 2.971 0.328
C 1.088 -0.598 0.125
C 1.538 3.523 0.644
C 0.202 1.630 0.172
H 1.384 4.593 0.722
H 0.644 -3.353 -0.235
C 1.288 0.766 0.306
H -1.583 -4.260 -1.358
Cl -2.201 -3.843 0.881
H -1.888 1.819 -0.234
B -0.306 -2.650 -0.402
C -0.164 -1.138 -0.197
H 2.264 3.314 -0.143
H -2.224 -0.602 -0.563
H 1.931 -1.268 0.236
C -1.667 -3.348 -0.777
H -2.457 -2.723 -1.181
H 2.271 1.137 0.549
C -1.236 -0.232 -0.325

### Cc1cocc1C(=O)O, C6H6O3

Rotational constants (GHz): 2.669, 1.525, 0.976

15
C6H6O3
C 1.392 0.258 -1.430
H 1.417 -2.571 -0.377
C 0.616 -0.492 -0.402
H 2.131 -0.392 -1.895
C -1.002 1.353 0.438
O -1.992 1.503 1.346
O -0.128 -2.138 0.939
O -0.637 2.255 -0.275
C 0.759 -1.790 -0.044
C -0.451 0.001 0.432
H -1.608 -1.128 1.970
H -2.283 2.419 1.269
H 0.734 0.652 -2.201
C -0.851 -1.039 1.213
H 1.903 1.109 -0.984